# Computed electron affinities of radicals (gas phase, 298.15 K, from a machine-learned potential, ±0.02 eV)

radical	anion	electron affinity (eV)
CN(C)c1ncc(C[O])cn1	CN(C)c1ncc(C[O-])cn1	2.350
CN(C)c1ncc(C([NH])=O)cn1	CN(C)c1ncc(C([NH-])=O)cn1	3.172